**Geometry, calculated (isolated molecules, Å, at the energy minimum)**

COC(=O)[C@H](c1ccccc1)[C@@H]1CCCN1, C13H17NO2:

33
COC(=O)[C@H](c1ccccc1)[C@@H]1CCCN1 C13H17NO2
H 1.382 -0.285 0.981
C 1.244 -0.185 -0.105
C -2.057 -1.132 -0.712
C -1.135 3.944 0.117
H 3.016 -2.621 -1.387
C -1.240 -0.428 0.171
H -2.582 -1.525 3.089
H -4.026 -2.770 1.509
H -1.753 4.491 -0.585
H -3.682 -2.514 -0.929
C 3.438 -0.477 -1.121
C -0.202 1.813 0.272
H -1.904 -1.022 -1.777
C -1.436 -0.580 1.545
H 3.082 -2.074 0.298
N 1.352 -1.470 -0.789
H 2.825 1.304 0.036
H 3.587 -0.449 -2.198
C 2.774 -1.796 -0.719
C -2.436 -1.419 2.023
O 0.314 2.127 1.316
H 4.408 -0.352 -0.646
H -0.251 0.554 -1.438
C -3.249 -2.118 1.136
H -1.630 3.859 1.081
H 0.773 -2.175 -0.351
C -3.056 -1.973 -0.233
H -0.809 -0.034 2.237
H 2.085 1.176 -1.557
O -0.953 2.647 -0.461
C 2.421 0.604 -0.691
H -0.176 4.436 0.251
C -0.122 0.444 -0.362

Rotational constants (GHz): 0.594, 0.458, 0.300

COC(=O)[C@H](c1ccsc1F)[Si](C)(C)C, C10H15FO2SSi:

30
COC(=O)[C@H](c1ccsc1F)[Si](C)(C)C C10H15FO2SSi
H 1.597 0.178 -2.665
C -0.059 -0.767 -0.048
H -2.155 -1.473 -3.799
C -1.146 -0.741 3.570
S 0.087 -1.914 3.820
H 0.289 2.083 1.625
C 0.476 -1.854 2.149
C -2.360 -0.921 -2.889
H -1.744 -0.416 4.403
F 1.461 -2.621 1.674
H 2.648 0.103 1.499
H 1.926 1.881 -2.333
O -1.238 -1.163 -2.034
H 0.477 -1.617 -0.473
H 0.268 1.333 -2.574
H 3.436 1.143 0.311
C 0.333 2.225 0.545
C 1.231 1.062 -2.140
C -1.229 -0.342 2.271
H -0.682 2.406 0.187
C -1.314 -0.561 -0.833
Si 1.084 0.751 -0.307
H -3.275 -1.272 -2.422
H -1.946 0.376 1.907
C -0.280 -0.993 1.416
H -2.453 0.143 -3.098
H 3.169 -0.564 -0.049
H 0.928 3.118 0.346
C 2.737 0.314 0.432
O -2.263 0.105 -0.493

Rotational constants (GHz): 0.661, 0.356, 0.303

COC(=O)[C@]1(B(O)O)CC[C@H]2c3cnccc3[C@H]2C1, C13H16BNO4:

35
COC(=O)[C@]1(B(O)O)CC[C@H]2c3cnccc3[C@H]2C1 C13H16BNO4
H 1.338 0.047 1.824
H 1.113 2.262 -0.262
C -0.596 0.979 1.571
H -0.582 -2.690 3.147
H -0.125 0.723 -1.702
H -0.787 -1.497 -0.890
H -4.603 0.039 -1.298
B -1.428 -1.340 2.059
O -2.556 -1.388 2.805
C 0.511 0.228 -0.970
C 1.278 1.216 0.001
C -0.244 -0.849 -0.202
C -2.538 0.145 0.320
C 1.884 -0.186 -1.470
C -1.206 -0.294 0.868
H -4.067 1.719 -1.133
H -3.666 0.802 -2.613
C 0.926 0.991 1.463
H 1.340 1.785 2.086
H -3.204 -0.753 2.465
O -2.562 0.292 -1.008
C -3.814 0.745 -1.542
C 2.557 0.643 -0.583
O -3.512 0.388 1.007
C 2.576 -1.003 -2.341
H 4.516 1.289 0.118
H 2.117 -1.670 -3.056
C 3.970 -0.915 -2.235
H 0.485 -1.479 0.307
H -0.981 1.883 1.090
N 4.635 -0.124 -1.384
C 3.937 0.665 -0.550
O -0.382 -2.154 2.376
H 4.593 -1.524 -2.878
H -0.922 1.025 2.611

Rotational constants (GHz): 0.705, 0.237, 0.209

COC(=O)[C@]1(B(O)O)CC[C@@H]2c3cnccc3[C@@H]2C1, C13H16BNO4:

35
COC(=O)[C@]1(B(O)O)CC[C@@H]2c3cnccc3[C@@H]2C1 C13H16BNO4
C -0.144 2.283 3.981
H 1.266 2.416 -0.516
H -1.130 2.021 -0.340
O 0.579 -2.705 -0.820
B -1.469 -0.054 -2.447
C -0.921 -0.108 0.032
C 1.020 1.890 1.603
C 1.031 1.561 0.120
H -2.059 1.829 3.083
C 1.780 2.241 2.703
H -1.999 -0.248 0.127
C 1.750 0.321 -0.387
C 0.484 -4.120 -0.604
H -0.239 -4.331 0.180
O -1.563 -2.761 -1.436
H -1.946 1.475 -3.522
H 1.477 -4.432 -0.305
H 0.178 -4.621 -1.517
H 0.992 0.678 -2.347
H 2.853 2.376 2.676
C -0.432 -0.621 -1.369
C 1.024 -0.155 -1.643
C -0.530 1.342 0.263
H 1.758 -0.461 0.374
N 1.183 2.434 3.891
H -0.454 -0.718 0.809
C -0.994 1.930 2.927
H 1.578 -0.959 -2.124
C -0.545 -2.123 -1.245
H -0.559 2.456 4.966
H -2.587 -1.604 -2.444
H 2.791 0.551 -0.619
O -1.244 1.205 -2.923
C -0.355 1.735 1.719
O -2.575 -0.722 -2.848

Rotational constants (GHz): 0.647, 0.241, 0.217